Proton affinities (computed, isolated molecules, 298.15 K, machine-learned potential, ±0.5 kcal/mol)

C=CCCC(=O)N=C

ion formed: atom; proton affinity (kcal/mol)
C=CCCC(=O)[NH+]=C: N; 212.2
C=CCCC(=[OH+])N=C: O; 204.0

C=CCCC(=O)N=CCCO

C=CCCC(=O)[NH+]=CCCO: N; 222.0
C=CCCC(=[OH+])N=CCCO: O; 216.6

C=CCCC(=O)N=Cc1ccc(N)cc1

C=CCCC(=O)[NH+]=Cc1ccc(N)cc1: N; 237.5
C=CCCC(=[OH+])N=Cc1ccc(N)cc1: O; 225.8
C=CCCC(=O)N=Cc1ccc([NH3+])cc1: N; 205.5

C=NC(=O)CBr

C=[NH+]C(=O)CBr: N; 203.4
C=NC(=[OH+])CBr: O; 197.2

C=NC(=O)CC#CC

C=[NH+]C(=O)CC#CC: N; 211.1
C=NC(=[OH+])CC#CC: O; 202.9

C=NC(=O)CC(=C)C

C=[NH+]C(=O)CC(=C)C: N; 211.2
C=NC(=[OH+])CC(=C)C: O; 206.3